## Proton affinities of CC(=O)c1ccc(F)nc1 (calculated, isolated molecules, 298.15 K, machine-learned potential, ±0.5 kcal/mol)

ion formed,atom,proton affinity (kcal/mol)
CC(=O)c1ccc(F)[nH+]c1,N,208.4
CC(=[OH+])c1ccc(F)nc1,O,197.2